Reaction enthalpies from bond strengths, calculated (gas phase, 298.15 K, bond dissociation enthalpies in kJ/mol, ±2 kJ/mol)

c1ccc(N2CCOCC2)cc1 + methane, C → CC1CN(c2ccccc2)CCO1 + hydrogen, [H][H]; broken C-H in c1ccc(N2CCOCC2)cc1 406.7, C-H in methane, C 438.0; formed C-C in CC1CN(c2ccccc2)CCO1 376.5, H-H in hydrogen, [H][H] 435.4; ΔH 844.7 - 811.9 = 32.8 kJ/mol